# Calculated length of the C=C bond by substituent (gas phase)

substituent     molecule                         length of the C=C bond (Å)
H               CC(C)=C=O                        1.312
trimethylsilyl  CC(=C=O)C[Si](C)(C)C             1.313
methoxy         COCC(C)=C=O                      1.314
silyl           CC(=C=O)C[SiH3]                  1.314
4-nitrophenyl   CC(=C=O)Cc1ccc([N+](=O)[O-])cc1  1.314
cyano           CC(=C=O)CC#N                     1.314
hydroxymethyl   CC(=C=O)CCO                      1.315